## Conformers of c1ccc(O[C@@H]2CNC[C@H]3CSS[C@H]32)nc1 (calculated, isolated molecules, atoms numbered as in the SMILES, hydrogens last, from a machine-learned potential, ±0.1 kcal/mol)

conformer: shape, energy above the lowest (kcal/mol)
1: C3-C4-O5-C6 -180°; C4-O5-C6-C7 -160°; O5 on C6 axial; C11 on C10 equatorial; S13 on C14 axial, 0.00
2: C3-C4-O5-C6 179°; C4-O5-C6-C7 -82°; O5 on C6 axial; C11 on C10 equatorial; S13 on C14 axial, 0.49
3: C3-C4-O5-C6 -180°; C4-O5-C6-C7 -158°; O5 on C6 axial; C11 on C10 equatorial; S13 on C14 axial, 1.42
4: C3-C4-O5-C6 178°; C4-O5-C6-C7 -79°; O5 on C6 axial; C11 on C10 equatorial; S13 on C14 axial, 1.52
5: C3-C4-O5-C6 -173°; C4-O5-C6-C7 -88°, 3.19